Bonds broken and formed (calculated, gas phase, 298.15 K, bond dissociation enthalpies in kJ/mol, ±2 kJ/mol)

[SiH3]c1ccc(-c2ccncc2)o1 + C -> Cc1ccncc1 + [SiH3]c1ccco1: ΔH 37 kJ/mol
  broken: C-C in [SiH3]c1ccc(-c2ccncc2)o1 530, C-H in C 438
  formed: C-C in Cc1ccncc1 432, C-H in [SiH3]c1ccco1 499

c1ccc(-c2ccc3ccccc3c2)cc1 + [H][H] -> c1ccc2ccccc2c1 + c1ccccc1: ΔH -13 kJ/mol
  broken: C-C in c1ccc(-c2ccc3ccccc3c2)cc1 495, H-H in [H][H] 435
  formed: C-H in c1ccc2ccccc2c1 472, C-H in c1ccccc1 471

CC(=NO)c1ccncc1 + F -> CC(=NO)c1ccnc(F)c1 + [H][H]: ΔH 67 kJ/mol
  broken: C-H in CC(=NO)c1ccncc1 449, F-H in F 570
  formed: C-F in CC(=NO)c1ccnc(F)c1 517, H-H in [H][H] 435